**Geometry, computed (isolated molecules, Å, at the energy minimum)**

CC(C)(C)/C(=N/[C@]1(N)C[C@@]1(F)CCO)c1[nH]c(Br)nc1C(=O)O, C14H20BrFN4O3

Rotational constants (GHz): 0.246, 0.144, 0.128

43
C14H20BrFN4O3
C -3.2846 -0.6511 -1.1843
C -2.3699 0.5750 -1.0770
C -2.1636 1.1795 -2.4703
C -3.0230 1.6053 -0.1644
C -1.0096 0.1676 -0.5211
N -0.6088 0.6662 0.5768
C 0.6881 0.4356 1.1483
N 1.4622 1.6419 1.2186
C 1.4976 -0.8497 1.0831
C 0.7603 -0.4788 2.3349
F -0.4003 -1.2168 2.4857
C 1.3743 -0.1851 3.6797
C 2.8888 -0.0231 3.7256
O 3.3639 1.2109 3.2460
C -0.2055 -0.7761 -1.3467
N -0.4956 -2.1150 -1.4529
C 0.4435 -2.6774 -2.2610
Br 0.4149 -4.4900 -2.6535
N 1.3047 -1.8062 -2.6965
C 0.9103 -0.6100 -2.1268
C 1.6840 0.6155 -2.3789
O 1.4427 1.6795 -1.8651
O 2.6996 0.4523 -3.2311
H -3.3843 -1.1536 -0.2203
H -4.2782 -0.3313 -1.4976
H -2.9287 -1.3637 -1.9291
H -3.1228 1.5128 -2.8666
H -1.4893 2.0345 -2.4254
H -1.7462 0.4517 -3.1671
H -3.9860 1.8922 -0.5879
H -3.1809 1.2046 0.8348
H -2.4018 2.4937 -0.0722
H 0.8886 2.3725 1.6262
H 1.6859 1.9356 0.2720
H 1.1015 -1.7030 0.5562
H 2.5718 -0.7372 1.0574
H 1.1187 -1.0467 4.3005
H 0.8967 0.6884 4.1277
H 3.3530 -0.8619 3.1925
H 3.2031 -0.0925 4.7663
H 2.8529 1.4372 2.4487
H -1.2413 -2.6031 -0.9866
H 2.7136 -0.4800 -3.4983

CC(C)(C)/C(=N\[C@]1(N)C[C@]1(F)CCO)c1[nH]c(Br)nc1C(=O)O, C14H20BrFN4O3

Rotational constants (GHz): 0.259, 0.130, 0.115

43
C14H20BrFN4O3
C -2.3798 1.6131 1.0966
C -2.0607 0.5954 -0.0071
C -2.0766 1.2483 -1.3899
C -3.1642 -0.4696 -0.0055
C -0.7027 -0.0452 0.3084
N 0.4946 0.3401 0.1072
C 0.8929 1.5502 -0.5633
N 0.4871 2.7957 0.0148
C 1.1421 1.4039 -2.0603
C 2.2928 1.4692 -1.1153
F 2.9755 2.6704 -1.1083
C 3.1992 0.3104 -0.8465
C 3.7797 0.3615 0.5571
O 4.6290 -0.7434 0.8246
C -0.7307 -1.3694 0.9926
N -0.6745 -1.5330 2.3516
C -0.6513 -2.8738 2.5986
Br -0.5609 -3.5295 4.3326
N -0.6972 -3.5799 1.5089
C -0.7491 -2.6428 0.4925
C -0.7953 -3.0424 -0.9189
O -0.8753 -2.2572 -1.8304
O -0.7460 -4.3659 -1.1183
H -3.3469 2.0747 0.8915
H -2.4538 1.1160 2.0665
H -1.6166 2.3841 1.1600
H -3.0901 1.5909 -1.6006
H -1.7940 0.5240 -2.1533
H -1.4178 2.1063 -1.4703
H -2.9844 -1.2252 -0.7687
H -4.1153 0.0173 -0.2216
H -3.2568 -0.9621 0.9624
H -0.1481 3.3098 -0.5783
H 1.2951 3.3806 0.1776
H 0.9498 2.2858 -2.6548
H 0.9146 0.4510 -2.5167
H 3.9996 0.3196 -1.5914
H 2.6380 -0.6141 -0.9657
H 4.3077 1.3050 0.7154
H 2.9683 0.2985 1.2795
H 5.3981 -0.6743 0.2563
H -0.5888 -0.8040 3.0391
H -0.6872 -4.7900 -0.2486